**Deprotonation enthalpies, computed (gas phase, 298.15 K, ±2 kJ/mol)**

CC(C#N)c1cccs1

ion formed	atom	deprotonation enthalpy (kJ/mol)
C[C-](C#N)c1cccs1	C	1466.2

CC(C#N)c1ccncc1

ion formed	atom	deprotonation enthalpy (kJ/mol)
C[C-](C#N)c1ccncc1	C	1431.2